Bond lengths and angles (calculated, isolated molecules, atoms numbered as in the SMILES, hydrogens last):

C[C@]1(C(=O)N[C@]23CCC[C@H]2[C@@H](C(F)F)CO3)CC[C@@H](C=O)[C@@H](O)O1:

{"bond": "C1-C2", "length_angstrom": 1.522}
{"bond": "C2-C3", "length_angstrom": 1.531}
{"bond": "C3=O4", "length_angstrom": 1.219}
{"bond": "C3-N5", "length_angstrom": 1.351}
{"bond": "N5-C6", "length_angstrom": 1.441}
{"bond": "C6-C7", "length_angstrom": 1.530}
{"bond": "C7-C8", "length_angstrom": 1.523}
{"bond": "C8-C9", "length_angstrom": 1.529}
{"bond": "C9-C10", "length_angstrom": 1.543}
{"bond": "C10-C11", "length_angstrom": 1.536}
{"bond": "C11-C12", "length_angstrom": 1.500}
{"bond": "C12-F13", "length_angstrom": 1.360}
{"bond": "C12-F14", "length_angstrom": 1.363}
{"bond": "C11-C15", "length_angstrom": 1.525}
{"bond": "C15-O16", "length_angstrom": 1.418}
{"bond": "C2-C17", "length_angstrom": 1.533}
{"bond": "C17-C18", "length_angstrom": 1.526}
{"bond": "C18-C19", "length_angstrom": 1.525}
{"bond": "C19-C20", "length_angstrom": 1.516}
{"bond": "C20=O21", "length_angstrom": 1.208}
{"bond": "C19-C22", "length_angstrom": 1.519}
{"bond": "C22-O23", "length_angstrom": 1.391}
{"bond": "C22-O24", "length_angstrom": 1.415}
{"bond": "O24-C2", "length_angstrom": 1.439}
{"bond": "C10-C6", "length_angstrom": 1.557}
{"bond": "O16-C6", "length_angstrom": 1.424}
{"bond": "C1-H25", "length_angstrom": 1.088}
{"bond": "C1-H26", "length_angstrom": 1.089}
{"bond": "C1-H27", "length_angstrom": 1.087}
{"bond": "N5-H28", "length_angstrom": 1.006}
{"bond": "C7-H29", "length_angstrom": 1.093}
{"bond": "C7-H30", "length_angstrom": 1.088}
{"bond": "C8-H31", "length_angstrom": 1.092}
{"bond": "C8-H32", "length_angstrom": 1.088}
{"bond": "C9-H33", "length_angstrom": 1.091}
{"bond": "C9-H34", "length_angstrom": 1.087}
{"bond": "C10-H35", "length_angstrom": 1.085}
{"bond": "C11-H36", "length_angstrom": 1.088}
{"bond": "C12-H37", "length_angstrom": 1.090}
{"bond": "C15-H38", "length_angstrom": 1.087}
{"bond": "C15-H39", "length_angstrom": 1.096}
{"bond": "C17-H40", "length_angstrom": 1.091}
{"bond": "C17-H41", "length_angstrom": 1.089}
{"bond": "C18-H42", "length_angstrom": 1.092}
{"bond": "C18-H43", "length_angstrom": 1.088}
{"bond": "C19-H44", "length_angstrom": 1.095}
{"bond": "C20-H45", "length_angstrom": 1.099}
{"bond": "C22-H46", "length_angstrom": 1.096}
{"bond": "O23-H47", "length_angstrom": 0.960}

{"angle": "C1-C2-C3", "value_degrees": 108.6}
{"angle": "C1-C2-C17", "value_degrees": 113.0}
{"angle": "C1-C2-O24", "value_degrees": 111.6}
{"angle": "C3-C2-C17", "value_degrees": 106.9}
{"angle": "C3-C2-O24", "value_degrees": 107.0}
{"angle": "C17-C2-O24", "value_degrees": 109.6}
{"angle": "C2-C3-O4", "value_degrees": 119.9}
{"angle": "C2-C3-N5", "value_degrees": 115.7}
{"angle": "O4-C3-N5", "value_degrees": 124.3}
{"angle": "C3-N5-C6", "value_degrees": 123.3}
{"angle": "N5-C6-C7", "value_degrees": 109.6}
{"angle": "N5-C6-C10", "value_degrees": 115.6}
{"angle": "N5-C6-O16", "value_degrees": 108.8}
{"angle": "C7-C6-C10", "value_degrees": 106.2}

C[C@]1(C(=O)N[C@]23CCC[C@@H]2[C@H](C(F)F)CO3)CC[C@H](C=O)[C@@H](O)O1:

{"bond": "C1-C2", "length_angstrom": 1.523}
{"bond": "C2-C3", "length_angstrom": 1.534}
{"bond": "C3=O4", "length_angstrom": 1.216}
{"bond": "C3-N5", "length_angstrom": 1.354}
{"bond": "N5-C6", "length_angstrom": 1.460}
{"bond": "C6-C7", "length_angstrom": 1.515}
{"bond": "C7-C8", "length_angstrom": 1.562}
{"bond": "C8-C9", "length_angstrom": 1.568}
{"bond": "C9-C10", "length_angstrom": 1.520}
{"bond": "C10-C11", "length_angstrom": 1.529}
{"bond": "C11-C12", "length_angstrom": 1.505}
{"bond": "C12-F13", "length_angstrom": 1.360}
{"bond": "C12-F14", "length_angstrom": 1.364}
{"bond": "C11-C15", "length_angstrom": 1.563}
{"bond": "C15-O16", "length_angstrom": 1.437}
{"bond": "C2-C17", "length_angstrom": 1.531}
{"bond": "C17-C18", "length_angstrom": 1.522}
{"bond": "C18-C19", "length_angstrom": 1.522}
{"bond": "C19-C20", "length_angstrom": 1.512}
{"bond": "C20=O21", "length_angstrom": 1.208}
{"bond": "C19-C22", "length_angstrom": 1.522}
{"bond": "C22-O23", "length_angstrom": 1.390}
{"bond": "C22-O24", "length_angstrom": 1.415}
{"bond": "O24-C2", "length_angstrom": 1.439}
{"bond": "C10-C6", "length_angstrom": 1.516}
{"bond": "O16-C6", "length_angstrom": 1.401}
{"bond": "C1-H25", "length_angstrom": 1.088}
{"bond": "C1-H26", "length_angstrom": 1.090}
{"bond": "C1-H27", "length_angstrom": 1.087}
{"bond": "N5-H28", "length_angstrom": 1.005}
{"bond": "C7-H29", "length_angstrom": 1.089}
{"bond": "C7-H30", "length_angstrom": 1.086}
{"bond": "C8-H31", "length_angstrom": 1.088}
{"bond": "C8-H32", "length_angstrom": 1.088}
{"bond": "C9-H33", "length_angstrom": 1.087}
{"bond": "C9-H34", "length_angstrom": 1.090}
{"bond": "C10-H35", "length_angstrom": 1.093}
{"bond": "C11-H36", "length_angstrom": 1.089}
{"bond": "C12-H37", "length_angstrom": 1.090}
{"bond": "C15-H38", "length_angstrom": 1.085}
{"bond": "C15-H39", "length_angstrom": 1.093}
{"bond": "C17-H40", "length_angstrom": 1.093}
{"bond": "C17-H41", "length_angstrom": 1.089}
{"bond": "C18-H42", "length_angstrom": 1.091}
{"bond": "C18-H43", "length_angstrom": 1.089}
{"bond": "C19-H44", "length_angstrom": 1.095}
{"bond": "C20-H45", "length_angstrom": 1.101}
{"bond": "C22-H46", "length_angstrom": 1.097}
{"bond": "O23-H47", "length_angstrom": 0.960}

{"angle": "C1-C2-C3", "value_degrees": 108.0}
{"angle": "C1-C2-C17", "value_degrees": 112.9}
{"angle": "C1-C2-O24", "value_degrees": 111.5}
{"angle": "C3-C2-C17", "value_degrees": 107.6}
{"angle": "C3-C2-O24", "value_degrees": 107.0}
{"angle": "C17-C2-O24", "value_degrees": 109.5}
{"angle": "C2-C3-O4", "value_degrees": 120.1}
{"angle": "C2-C3-N5", "value_degrees": 115.0}
{"angle": "O4-C3-N5", "value_degrees": 124.9}
{"angle": "C3-N5-C6", "value_degrees": 123.5}
{"angle": "N5-C6-C7", "value_degrees": 110.2}
{"angle": "N5-C6-C10", "value_degrees": 109.8}
{"angle": "N5-C6-O16", "value_degrees": 110.5}
{"angle": "C7-C6-C10", "value_degrees": 102.0}

C[C@H]1C[C@H]2OCC[C@@H]2S1:

{"bond": "C1-C2", "length_angstrom": 1.517}
{"bond": "C2-C3", "length_angstrom": 1.543}
{"bond": "C3-C4", "length_angstrom": 1.505}
{"bond": "C4-O5", "length_angstrom": 1.410}
{"bond": "O5-C6", "length_angstrom": 1.444}
{"bond": "C6-C7", "length_angstrom": 1.555}
{"bond": "C7-C8", "length_angstrom": 1.516}
{"bond": "C8-S9", "length_angstrom": 1.799}
{"bond": "S9-C2", "length_angstrom": 1.867}
{"bond": "C8-C4", "length_angstrom": 1.509}
{"bond": "C1-H10", "length_angstrom": 1.089}
{"bond": "C1-H11", "length_angstrom": 1.092}
{"bond": "C1-H12", "length_angstrom": 1.089}
{"bond": "C2-H13", "length_angstrom": 1.090}
{"bond": "C3-H14", "length_angstrom": 1.092}
{"bond": "C3-H15", "length_angstrom": 1.089}
{"bond": "C4-H16", "length_angstrom": 1.100}
{"bond": "C6-H17", "length_angstrom": 1.090}
{"bond": "C6-H18", "length_angstrom": 1.088}
{"bond": "C7-H19", "length_angstrom": 1.089}
{"bond": "C7-H20", "length_angstrom": 1.087}
{"bond": "C8-H21", "length_angstrom": 1.092}

{"angle": "C1-C2-C3", "value_degrees": 113.3}
{"angle": "C1-C2-S9", "value_degrees": 111.2}
{"angle": "C3-C2-S9", "value_degrees": 107.5}
{"angle": "C2-C3-C4", "value_degrees": 103.9}
{"angle": "C3-C4-O5", "value_degrees": 119.7}
{"angle": "C3-C4-C8", "value_degrees": 105.6}
{"angle": "O5-C4-C8", "value_degrees": 103.5}
{"angle": "C4-O5-C6", "value_degrees": 105.2}
{"angle": "O5-C6-C7", "value_degrees": 107.7}
{"angle": "C6-C7-C8", "value_degrees": 100.0}
{"angle": "C7-C8-S9", "value_degrees": 125.3}
{"angle": "C7-C8-C4", "value_degrees": 100.1}
{"angle": "S9-C8-C4", "value_degrees": 103.3}
{"angle": "C8-S9-C2", "value_degrees": 91.5}